## Isomers, calculated (isolated molecules, 298.15 K)

### C9H12BClFN2O4PS (±0.3 kcal/mol)

isomer	relative enthalpy (kcal/mol)
CC/C(=N/O)OB(OP(C)C)C(=O)c1sc(F)nc1Cl	0.0
CC/C(=N\O)OB(OP(C)C)C(=O)c1sc(F)nc1Cl	1.5

### C13H22FN5O3S (±0.3 kcal/mol)

isomer	relative enthalpy (kcal/mol)
C[C@]1([C@@](C)(Cc2nn[nH]n2)[C@H](NO)C(=O)F)C[C@@H](CCO)CS1	0.0
C[C@]1([C@@](C)(Cc2nn[nH]n2)[C@H](NO)C(=O)F)C[C@H](CCO)CS1	3.0
C[C@@](Cc1nn[nH]n1)([C@H](NO)C(=O)F)[C@@]1(C)C[C@H](CCO)CS1	3.5
C[C@]1([C@@](C)(Cc2nn[nH]n2)[C@@H](NO)C(=O)F)C[C@H](CCO)CS1	4.6

### C6H9N3 (±0.4 kcal/mol)

isomer	relative enthalpy (kcal/mol)
NCc1ccc(N)cn1	0.0
c1cc2c([nH]1)NCNC2	13.4
Nc1c[nH]c(C2CC2)n1	13.6
CC#C[C@](N)(C#N)CN	45.0
C#CC[C@](N)(C#N)CN	45.2
[N-]=[N+]=N/C=C\CC1CC1	70.8

### C4H7F2NOS (±0.19 kcal/mol)

isomer	relative enthalpy (kcal/mol)
C[S@](=O)[C@H]1N[C@@H]1C(F)F	0.0
C[S@](=O)[C@@H]1N[C@H]1C(F)F	0.5
C[S@](=O)[C@H]1N[C@H]1C(F)F	2.7
C[S@](=O)[C@@H]1N[C@@H]1C(F)F	3.4

### C9H16S2 (±0.2 kcal/mol)

isomer	relative enthalpy (kcal/mol)
C1C[C@H]2CCSCSC[C@@H]2C1	0.0
C1C[C@H]2CCSCSC[C@H]2C1	1.9

### C12H17N3O2S2 (±0.3 kcal/mol)

isomer	relative enthalpy (kcal/mol)
O=C(Nc1csnn1)[C@H]1OCCCS[C@@H]2CCC[C@@H]21	0.0
O=C(Nc1csnn1)[C@H]1OCCCS[C@@H]2CCC[C@H]21	0.6
O=C(Nc1csnn1)[C@H]1OCCCS[C@H]2CCC[C@H]21	1.8
O=C(Nc1csnn1)[C@H]1OCCCS[C@H]2CCC[C@@H]21	2.3